Conformers, calculated (isolated molecules, atoms numbered as in the SMILES, hydrogens last, from a machine-learned potential, ±0.1 kcal/mol)

CP(C)[C@@H]1CCC1=O

conformer: shape, energy above the lowest (kcal/mol)
- 1: C1-P2-C4-C5 165°, 0.00
- 2: C1-P2-C4-C5 -83°, 0.71
- 3: C1-P2-C4-C5 -55°, 1.90

Cc1ccc([C@@H]2CCC2=O)cc1

- 1: C4-C5-C6-C7 150°, 0.00
- 2: C4-C5-C6-C7 -22°, 0.02

N#CC[C@@H]1CCC1=O

- 1: C2-C3-C4-C5 -69°, 0.00
- 2: C2-C3-C4-C5 44°, 0.15
- 3: C2-C3-C4-C5 -179°, 1.69

N[C@@H]1CCC1=O

- 1: H7-N1-C2-C3 -176°, 0.00
- 2: H7-N1-C2-C3 -69°, 1.54

O=C1CC[C@@H]1C1CCC1

- 1: C4-C5-C6-C7 -165°, 0.00
- 2: C4-C5-C6-C7 180°, 0.40
- 3: C4-C5-C6-C7 177°, 0.85
- 4: C4-C5-C6-C7 -64°, 1.05

O=C1CC[C@@H]1CO

- 1: C4-C5-C6-O7 -55°; C5-C6-O7-H15 -70°, 0.00
- 2: C4-C5-C6-O7 -47°; C5-C6-O7-H15 -172°, 1.25
- 3: C4-C5-C6-O7 71°; C5-C6-O7-H15 -179°, 1.88
- 4: C4-C5-C6-O7 73°; C5-C6-O7-H15 -64°, 2.22
- 5: C4-C5-C6-O7 68°; C5-C6-O7-H15 70°, 2.24